## Proton affinities of COc1ccc(C(Br)CCc2ccccc2)cc1 (computed, gas phase, 298.15 K, from a machine-learned potential, ±0.03 eV)

ion formed: atom, proton affinity (eV)
C[OH+]c1ccc(C(Br)CCc2ccccc2)cc1: O, 8.293